# Conformers, calculated (gas phase, atoms numbered as in the SMILES, hydrogens last, machine-learned potential, ±0.4 kJ/mol)

## CSC(=O)C(=O)P(C)C

{"conformer": "1", "shape": "C1-S2-C3-O4 0°; S2-C3-C5-O6 -6°; C3-C5-P7-C8 -61°", "relative_energy_kj_per_mol": 0.00}
{"conformer": "2", "shape": "C1-S2-C3-O4 0°; S2-C3-C5-O6 88°; C3-C5-P7-C8 -40°", "relative_energy_kj_per_mol": 16.84}

## N#Cc1ccc(COCCCl)cc1

{"conformer": "1", "shape": "C5-C6-C7-O8 -147°; C6-C7-O8-C9 72°; C7-O8-C9-C10 -170°; O8-C9-C10-Cl11 70°", "relative_energy_kj_per_mol": 0.00}
{"conformer": "2", "shape": "C5-C6-C7-O8 -134°; C6-C7-O8-C9 69°; C7-O8-C9-C10 180°; O8-C9-C10-Cl11 179°", "relative_energy_kj_per_mol": 1.37}
{"conformer": "3", "shape": "C5-C6-C7-O8 -12°; C6-C7-O8-C9 180°; C7-O8-C9-C10 180°; O8-C9-C10-Cl11 180°", "relative_energy_kj_per_mol": 2.13}
{"conformer": "4", "shape": "C5-C6-C7-O8 -152°; C6-C7-O8-C9 -172°; C7-O8-C9-C10 176°; O8-C9-C10-Cl11 -67°", "relative_energy_kj_per_mol": 2.75}
{"conformer": "5", "shape": "C5-C6-C7-O8 -46°; C6-C7-O8-C9 -69°; C7-O8-C9-C10 -176°; O8-C9-C10-Cl11 69°", "relative_energy_kj_per_mol": 2.93}

## CC(=O)N[C@H]1C[C@H](C)C(=O)O1

{"conformer": "1", "shape": "C1-C2-N4-C5 -170°; C2-N4-C5-C6 -52°", "relative_energy_kj_per_mol": 0.00}
{"conformer": "2", "shape": "C1-C2-N4-C5 172°; C2-N4-C5-C6 78°", "relative_energy_kj_per_mol": 1.00}
{"conformer": "3", "shape": "C1-C2-N4-C5 172°; C2-N4-C5-C6 148°", "relative_energy_kj_per_mol": 3.23}
{"conformer": "4", "shape": "C1-C2-N4-C5 -15°; C2-N4-C5-C6 174°", "relative_energy_kj_per_mol": 5.38}
{"conformer": "5", "shape": "C1-C2-N4-C5 -14°; C2-N4-C5-C6 169°", "relative_energy_kj_per_mol": 6.51}

## CC(=O)/N=C/C1CCC1

{"conformer": "1", "shape": "C1-C2-N4-C5 133°; N4-C5-C6-C7 -110°", "relative_energy_kj_per_mol": 0.00}
{"conformer": "2", "shape": "C1-C2-N4-C5 135°; N4-C5-C6-C7 129°", "relative_energy_kj_per_mol": 0.57}
{"conformer": "3", "shape": "C1-C2-N4-C5 132°; N4-C5-C6-C7 -2°", "relative_energy_kj_per_mol": 0.77}
{"conformer": "4", "shape": "C1-C2-N4-C5 133°; N4-C5-C6-C7 -4°", "relative_energy_kj_per_mol": 1.31}

## O=S(=O)(c1nc(Oc2cc(Cl)ncc2Cl)c[nH]1)C1CNCNC1

{"conformer": "1", "shape": "O1-S2-C4-N5 47°; N5-C6-O7-C8 -58°; C6-O7-C8-C9 -6°; O1-S2-C18-C19 -178°; S2 on C18 axial; hydrogen bond N22-H···N5 2.18 Å", "relative_energy_kj_per_mol": 0.00}
{"conformer": "2", "shape": "O1-S2-C4-N5 53°; N5-C6-O7-C8 -57°; C6-O7-C8-C9 -4°; O1-S2-C18-C19 -170°; S2 on C18 equatorial", "relative_energy_kj_per_mol": 4.43}
{"conformer": "3", "shape": "O1-S2-C4-N5 -177°; N5-C6-O7-C8 24°; C6-O7-C8-C9 -120°; O1-S2-C18-C19 178°; S2 on C18 equatorial", "relative_energy_kj_per_mol": 4.53}
{"conformer": "4", "shape": "O1-S2-C4-N5 175°; N5-C6-O7-C8 59°; C6-O7-C8-C9 6°; O1-S2-C18-C19 177°; S2 on C18 equatorial", "relative_energy_kj_per_mol": 7.02}
{"conformer": "5", "shape": "O1-S2-C4-N5 54°; N5-C6-O7-C8 -22°; C6-O7-C8-C9 119°; O1-S2-C18-C19 -46°; S2 on C18 equatorial", "relative_energy_kj_per_mol": 10.02}

## CCS(=O)(=O)c1c(S(C)(=O)=O)sc(C(F)F)c1NOC

{"conformer": "1", "shape": "C1-C2-S3-O4 -174°; C2-S3-C6-C7 -81°; C6-C7-S8-C9 -78°; S12-C13-C14-F15 -5°; C13-C17-N18-O19 -30°; hydrogen bond N18-H···O5 1.94 Å", "relative_energy_kj_per_mol": 0.00}
{"conformer": "2", "shape": "C1-C2-S3-O4 65°; C2-S3-C6-C7 -83°; C6-C7-S8-C9 -79°; S12-C13-C14-F15 24°; C13-C17-N18-O19 -35°; hydrogen bond N18-H···O5 1.93 Å", "relative_energy_kj_per_mol": 6.26}
{"conformer": "3", "shape": "C1-C2-S3-O4 54°; C2-S3-C6-C7 -81°; C6-C7-S8-C9 -79°; S12-C13-C14-F15 27°; C13-C17-N18-O19 -35°; hydrogen bond N18-H···O4 1.92 Å", "relative_energy_kj_per_mol": 6.56}
{"conformer": "4", "shape": "C1-C2-S3-O4 68°; C2-S3-C6-C7 76°; C6-C7-S8-C9 75°; S12-C13-C14-F15 34°; C13-C17-N18-O19 -54°; hydrogen bond N18-H···O4 1.92 Å", "relative_energy_kj_per_mol": 11.32}
{"conformer": "5", "shape": "C1-C2-S3-O4 -52°; C2-S3-C6-C7 -104°; C6-C7-S8-C9 -72°; S12-C13-C14-F15 22°; C13-C17-N18-O19 -20°; hydrogen bond N18-H···O5 2.02 Å", "relative_energy_kj_per_mol": 13.53}